## Calculated heats of reaction (gas phase, 298.15 K, from a machine-learned potential, ±0.5 kcal/mol)

{"reaction": "COC=CC(N)=O + C (methane) -> C=COC (methyl vinyl ether) + CC(N)=O (acetamide)", "type": "exchange of groups with methane", "reaction_enthalpy_kcal_per_mol": 6.2, "gibbs_energy_of_reaction_kcal_per_mol": 3.4}
{"reaction": "COC=CC(N)=O + C (methane) -> CC=COC + NC=O (formamide)", "type": "exchange of groups with methane", "reaction_enthalpy_kcal_per_mol": 11.3, "gibbs_energy_of_reaction_kcal_per_mol": 9.3}
{"reaction": "COC=CC(N)=O + Br (hydrogen bromide) -> COCC(Br)C(N)=O", "type": "addition of hydrogen bromide to the C=C bond", "reaction_enthalpy_kcal_per_mol": -8.4, "gibbs_energy_of_reaction_kcal_per_mol": 2.3}
{"reaction": "COC=CC(N)=O + C=CC=C (1,3-butadiene) -> COC1CC=CCC1C(N)=O", "type": "Diels-Alder reaction with 1,3-butadiene", "reaction_enthalpy_kcal_per_mol": -35.8, "gibbs_energy_of_reaction_kcal_per_mol": -20.6}
{"reaction": "COC=CC(N)=O + O (water) -> COC=CC(=O)O + N (ammonia)", "type": "hydrolysis of the C(=O)-N bond", "reaction_enthalpy_kcal_per_mol": -0.2, "gibbs_energy_of_reaction_kcal_per_mol": 0.5}
{"reaction": "COC=CC(N)=O + Cl (hydrogen chloride) -> COCC(Cl)C(N)=O", "type": "addition of hydrogen chloride to the C=C bond", "reaction_enthalpy_kcal_per_mol": -7.2, "gibbs_energy_of_reaction_kcal_per_mol": 3.4}
{"reaction": "COC=CC(N)=O + Br (hydrogen bromide) -> COC(Br)CC(N)=O", "type": "addition of hydrogen bromide to the C=C bond", "reaction_enthalpy_kcal_per_mol": -14.9, "gibbs_energy_of_reaction_kcal_per_mol": -4.4}
{"reaction": "COC=CC(N)=O + BrBr (bromine) -> COC(Br)C(Br)C(N)=O", "type": "addition of bromine to the C=C bond", "reaction_enthalpy_kcal_per_mol": -22.9, "gibbs_energy_of_reaction_kcal_per_mol": -11.3}
{"reaction": "COC=CCC(=O)O + C (methane) -> CCC=COC + O=CO (formic acid)", "type": "exchange of groups with methane", "reaction_enthalpy_kcal_per_mol": 9.4, "gibbs_energy_of_reaction_kcal_per_mol": 7.7}
{"reaction": "COC=CCC(=O)O + Cl (hydrogen chloride) -> COC(Cl)CCC(=O)O", "type": "addition of hydrogen chloride to the C=C bond", "reaction_enthalpy_kcal_per_mol": -17.7, "gibbs_energy_of_reaction_kcal_per_mol": -6.7}
{"reaction": "COC=CCC(=O)O + Br (hydrogen bromide) -> COC(Br)CCC(=O)O", "type": "addition of hydrogen bromide to the C=C bond", "reaction_enthalpy_kcal_per_mol": -19.2, "gibbs_energy_of_reaction_kcal_per_mol": -8.2}
{"reaction": "COC=CCC(=O)O + Cl (hydrogen chloride) -> COCC(Cl)CC(=O)O", "type": "addition of hydrogen chloride to the C=C bond", "reaction_enthalpy_kcal_per_mol": -12.0, "gibbs_energy_of_reaction_kcal_per_mol": -1.6}
{"reaction": "COC=CCC(=O)O + CO (methanol) -> COC=CCC(=O)OC + O (water)", "type": "esterification with methanol", "reaction_enthalpy_kcal_per_mol": -4.8, "gibbs_energy_of_reaction_kcal_per_mol": -3.6}
{"reaction": "COC=CCC(=O)O + BrBr (bromine) -> COC(Br)C(Br)CC(=O)O", "type": "addition of bromine to the C=C bond", "reaction_enthalpy_kcal_per_mol": -28.5, "gibbs_energy_of_reaction_kcal_per_mol": -17.0}
{"reaction": "COC=CCC(=O)O + CN (methylamine) -> CNC(=O)CC=COC + O (water)", "type": "condensation of the acid with methylamine", "reaction_enthalpy_kcal_per_mol": -6.7, "gibbs_energy_of_reaction_kcal_per_mol": -6.4}
{"reaction": "COC=CCC(=O)O + [H][H] (hydrogen) -> COCCCC(=O)O", "type": "hydrogenation of the C=C bond", "reaction_enthalpy_kcal_per_mol": -26.6, "gibbs_energy_of_reaction_kcal_per_mol": -18.3}
{"reaction": "COC=CCN + O (water) -> COCC(O)CN", "type": "addition of water to the C=C bond", "reaction_enthalpy_kcal_per_mol": -9.5, "gibbs_energy_of_reaction_kcal_per_mol": 2.2}
{"reaction": "COC=CCN + O (water) -> COC(O)CCN", "type": "addition of water to the C=C bond", "reaction_enthalpy_kcal_per_mol": -17.0, "gibbs_energy_of_reaction_kcal_per_mol": -5.1}
{"reaction": "COC=CCN + Br (hydrogen bromide) -> COC(Br)CCN", "type": "addition of hydrogen bromide to the C=C bond", "reaction_enthalpy_kcal_per_mol": -18.6, "gibbs_energy_of_reaction_kcal_per_mol": -8.2}
{"reaction": "COC=CCN + ClCl (chlorine) -> COC=CC(N)Cl + Cl (hydrogen chloride)", "type": "chlorination of a saturated carbon", "reaction_enthalpy_kcal_per_mol": -35.3, "gibbs_energy_of_reaction_kcal_per_mol": -34.5}
{"reaction": "COC=CCN + C (methane) -> CC=COC + CN (methylamine)", "type": "exchange of groups with methane", "reaction_enthalpy_kcal_per_mol": 4.7, "gibbs_energy_of_reaction_kcal_per_mol": 2.8}
{"reaction": "COC=CCN + BrBr (bromine) -> COC(Br)C(Br)CN", "type": "addition of bromine to the C=C bond", "reaction_enthalpy_kcal_per_mol": -29.5, "gibbs_energy_of_reaction_kcal_per_mol": -18.1}
{"reaction": "COC=CCN + Br (hydrogen bromide) -> COCC(Br)CN", "type": "addition of hydrogen bromide to the C=C bond", "reaction_enthalpy_kcal_per_mol": -15.0, "gibbs_energy_of_reaction_kcal_per_mol": -4.6}
{"reaction": "COC=CCN + C (methane) -> C=COC (methyl vinyl ether) + CCN (ethylamine)", "type": "exchange of groups with methane", "reaction_enthalpy_kcal_per_mol": 3.6, "gibbs_energy_of_reaction_kcal_per_mol": 1.9}
{"reaction": "COC=CCOC + O (water) -> COCCC(O)OC", "type": "addition of water to the C=C bond", "reaction_enthalpy_kcal_per_mol": -17.8, "gibbs_energy_of_reaction_kcal_per_mol": -6.2}
{"reaction": "COC=CCOC + [H][H] (hydrogen) -> COCCCOC", "type": "hydrogenation of the C=C bond", "reaction_enthalpy_kcal_per_mol": -26.4, "gibbs_energy_of_reaction_kcal_per_mol": -17.7}
{"reaction": "COC=CCOC + C=CC=C (1,3-butadiene) -> COCC1CC=CCC1OC", "type": "Diels-Alder reaction with 1,3-butadiene", "reaction_enthalpy_kcal_per_mol": -38.4, "gibbs_energy_of_reaction_kcal_per_mol": -24.0}
{"reaction": "COC=CCOC + Br (hydrogen bromide) -> COCC(Br)COC", "type": "addition of hydrogen bromide to the C=C bond", "reaction_enthalpy_kcal_per_mol": -13.5, "gibbs_energy_of_reaction_kcal_per_mol": -3.1}
{"reaction": "COC=CCOC + Cl (hydrogen chloride) -> COCC(Cl)COC", "type": "addition of hydrogen chloride to the C=C bond", "reaction_enthalpy_kcal_per_mol": -11.4, "gibbs_energy_of_reaction_kcal_per_mol": -1.1}
{"reaction": "COC=CCOC + Cl (hydrogen chloride) -> COCCC(Cl)OC", "type": "addition of hydrogen chloride to the C=C bond", "reaction_enthalpy_kcal_per_mol": -17.4, "gibbs_energy_of_reaction_kcal_per_mol": -6.9}
{"reaction": "COC=CCOC + O (water) -> COCC(O)COC", "type": "addition of water to the C=C bond", "reaction_enthalpy_kcal_per_mol": -8.3, "gibbs_energy_of_reaction_kcal_per_mol": 2.7}
{"reaction": "COC=CCOC + Br (hydrogen bromide) -> COCCC(Br)OC", "type": "addition of hydrogen bromide to the C=C bond", "reaction_enthalpy_kcal_per_mol": -19.1, "gibbs_energy_of_reaction_kcal_per_mol": -8.4}